Bond dissociation enthalpy by substituent, computed (isolated molecules, 298.15 K, from a machine-learned potential, ±2 kJ/mol)

{"substituent": "ethyl", "molecule": "CCCOC(=O)OCCC", "product": "CC[CH]OC(=O)OCCC + [H]", "bond_dissociation_enthalpy_kj_per_mol": 412}
{"substituent": "acetamido", "molecule": "CCCOC(=O)OCNC(C)=O", "product": "CC[CH]OC(=O)OCNC(C)=O + [H]", "bond_dissociation_enthalpy_kj_per_mol": 412}
{"substituent": "isopropenyl", "molecule": "C=C(C)COC(=O)OCCC", "product": "C=C(C)COC(=O)O[CH]CC + [H]", "bond_dissociation_enthalpy_kj_per_mol": 412}
{"substituent": "H", "molecule": "CCCOC(=O)OC", "product": "CC[CH]OC(=O)OC + [H]", "bond_dissociation_enthalpy_kj_per_mol": 412}
{"substituent": "propynyl", "molecule": "CC#CCOC(=O)OCCC", "product": "CC#CCOC(=O)O[CH]CC + [H]", "bond_dissociation_enthalpy_kj_per_mol": 412}
{"substituent": "4-pyridyl", "molecule": "CCCOC(=O)OCc1ccncc1", "product": "CC[CH]OC(=O)OCc1ccncc1 + [H]", "bond_dissociation_enthalpy_kj_per_mol": 413}
{"substituent": "acetyl", "molecule": "CCCOC(=O)OCC(C)=O", "product": "CC[CH]OC(=O)OCC(C)=O + [H]", "bond_dissociation_enthalpy_kj_per_mol": 414}

{"substituent": "amino", "molecule": "NCCCc1ccc([N+](=O)[O-])cc1", "product": "N[CH]CCc1ccc([N+](=O)[O-])cc1 + [H]", "bond_dissociation_enthalpy_kj_per_mol": 385}
{"substituent": "carboxy", "molecule": "O=C(O)CCCc1ccc([N+](=O)[O-])cc1", "product": "O=C(O)[CH]CCc1ccc([N+](=O)[O-])cc1 + [H]", "bond_dissociation_enthalpy_kj_per_mol": 396}
{"substituent": "carbamoyl", "molecule": "NC(=O)CCCc1ccc([N+](=O)[O-])cc1", "product": "NC(=O)[CH]CCc1ccc([N+](=O)[O-])cc1 + [H]", "bond_dissociation_enthalpy_kj_per_mol": 397}
{"substituent": "hydroxy", "molecule": "O=[N+]([O-])c1ccc(CCCO)cc1", "product": "O=[N+]([O-])c1ccc(CC[CH]O)cc1 + [H]", "bond_dissociation_enthalpy_kj_per_mol": 399}
{"substituent": "allyl", "molecule": "C=CCCCCc1ccc([N+](=O)[O-])cc1", "product": "C=CC[CH]CCc1ccc([N+](=O)[O-])cc1 + [H]", "bond_dissociation_enthalpy_kj_per_mol": 414}
{"substituent": "methylsulfinyl", "molecule": "CS(=O)CCCc1ccc([N+](=O)[O-])cc1", "product": "CS(=O)[CH]CCc1ccc([N+](=O)[O-])cc1 + [H]", "bond_dissociation_enthalpy_kj_per_mol": 415}
{"substituent": "H", "molecule": "CCCc1ccc([N+](=O)[O-])cc1", "product": "[CH2]CCc1ccc([N+](=O)[O-])cc1 + [H]", "bond_dissociation_enthalpy_kj_per_mol": 426}

{"substituent": "mercapto", "molecule": "CC(S)NC(=O)c1ccccc1", "product": "CC(S)[N]C(=O)c1ccccc1 + [H]", "bond_dissociation_enthalpy_kj_per_mol": 440}
{"substituent": "hydroxymethyl", "molecule": "CC(CO)NC(=O)c1ccccc1", "product": "CC(CO)[N]C(=O)c1ccccc1 + [H]", "bond_dissociation_enthalpy_kj_per_mol": 441}
{"substituent": "amino", "molecule": "CC(N)NC(=O)c1ccccc1", "product": "CC(N)[N]C(=O)c1ccccc1 + [H]", "bond_dissociation_enthalpy_kj_per_mol": 441}
{"substituent": "isopropyl", "molecule": "CC(C)C(C)NC(=O)c1ccccc1", "product": "CC(C)C(C)[N]C(=O)c1ccccc1 + [H]", "bond_dissociation_enthalpy_kj_per_mol": 441}
{"substituent": "ethyl", "molecule": "CCC(C)NC(=O)c1ccccc1", "product": "CCC(C)[N]C(=O)c1ccccc1 + [H]", "bond_dissociation_enthalpy_kj_per_mol": 442}
{"substituent": "bromo", "molecule": "CC(Br)NC(=O)c1ccccc1", "product": "CC(Br)[N]C(=O)c1ccccc1 + [H]", "bond_dissociation_enthalpy_kj_per_mol": 443}
{"substituent": "vinyl", "molecule": "C=CC(C)NC(=O)c1ccccc1", "product": "C=CC(C)[N]C(=O)c1ccccc1 + [H]", "bond_dissociation_enthalpy_kj_per_mol": 444}
{"substituent": "methyl", "molecule": "CC(C)NC(=O)c1ccccc1", "product": "CC(C)[N]C(=O)c1ccccc1 + [H]", "bond_dissociation_enthalpy_kj_per_mol": 444}
{"substituent": "carbamoyl", "molecule": "CC(NC(=O)c1ccccc1)C(N)=O", "product": "CC([N]C(=O)c1ccccc1)C(N)=O + [H]", "bond_dissociation_enthalpy_kj_per_mol": 447}
{"substituent": "benzyl", "molecule": "CC(Cc1ccccc1)NC(=O)c1ccccc1", "product": "CC(Cc1ccccc1)[N]C(=O)c1ccccc1 + [H]", "bond_dissociation_enthalpy_kj_per_mol": 447}
{"substituent": "aminomethyl", "molecule": "CC(CN)NC(=O)c1ccccc1", "product": "CC(CN)[N]C(=O)c1ccccc1 + [H]", "bond_dissociation_enthalpy_kj_per_mol": 447}
{"substituent": "trifluoromethyl", "molecule": "CC(NC(=O)c1ccccc1)C(F)(F)F", "product": "CC([N]C(=O)c1ccccc1)C(F)(F)F + [H]", "bond_dissociation_enthalpy_kj_per_mol": 448}
{"substituent": "cyano", "molecule": "CC(C#N)NC(=O)c1ccccc1", "product": "CC(C#N)[N]C(=O)c1ccccc1 + [H]", "bond_dissociation_enthalpy_kj_per_mol": 449}
{"substituent": "fluoro", "molecule": "CC(F)NC(=O)c1ccccc1", "product": "CC(F)[N]C(=O)c1ccccc1 + [H]", "bond_dissociation_enthalpy_kj_per_mol": 450}
{"substituent": "carboxy", "molecule": "CC(NC(=O)c1ccccc1)C(=O)O", "product": "CC([N]C(=O)c1ccccc1)C(=O)O + [H]", "bond_dissociation_enthalpy_kj_per_mol": 450}
{"substituent": "acetamido", "molecule": "CC(=O)NC(C)NC(=O)c1ccccc1", "product": "CC(=O)NC(C)[N]C(=O)c1ccccc1 + [H]", "bond_dissociation_enthalpy_kj_per_mol": 451}
{"substituent": "methoxycarbonyl", "molecule": "COC(=O)C(C)NC(=O)c1ccccc1", "product": "COC(=O)C(C)[N]C(=O)c1ccccc1 + [H]", "bond_dissociation_enthalpy_kj_per_mol": 453}
{"substituent": "acetoxy", "molecule": "CC(=O)OC(C)NC(=O)c1ccccc1", "product": "CC(=O)OC(C)[N]C(=O)c1ccccc1 + [H]", "bond_dissociation_enthalpy_kj_per_mol": 454}
{"substituent": "methylsulfonyl", "molecule": "CC(NC(=O)c1ccccc1)S(C)(=O)=O", "product": "CC([N]C(=O)c1ccccc1)S(C)(=O)=O + [H]", "bond_dissociation_enthalpy_kj_per_mol": 454}
{"substituent": "nitro", "molecule": "CC(NC(=O)c1ccccc1)[N+](=O)[O-]", "product": "CC([N]C(=O)c1ccccc1)[N+](=O)[O-] + [H]", "bond_dissociation_enthalpy_kj_per_mol": 460}